**Geometry, computed (gas phase, Å, at the energy minimum)**

O=C(O)CC[C@H](F)c1ccc(Cl)cc1, C10H10ClFO2

24
O=C(O)CC[C@H](F)c1ccc(Cl)cc1
O 1.4516 2.9234 0.3163
C 0.4239 3.2663 0.8428
O 0.0947 4.5604 1.0147
C -0.6318 2.3477 1.3927
C -0.3372 0.8853 1.1067
C -0.5043 0.5279 -0.3588
F -1.8362 0.7620 -0.7057
C -0.1541 -0.9067 -0.6347
C 1.1875 -1.2702 -0.7368
C 1.5496 -2.5944 -0.9434
C 0.5533 -3.5563 -1.0516
Cl 0.9944 -5.2109 -1.3104
C -0.7875 -3.2137 -0.9593
C -1.1369 -1.8839 -0.7488
H 0.8196 5.0787 0.6430
H -1.5945 2.6475 0.9793
H -0.6891 2.5325 2.4662
H 0.6838 0.6454 1.4025
H -1.0092 0.2500 1.6849
H 0.1016 1.1863 -0.9815
H 1.9569 -0.5125 -0.6581
H 2.5871 -2.8821 -1.0246
H -1.5449 -3.9776 -1.0517
H -2.1783 -1.6050 -0.6838

Rotational constants (GHz): 1.865, 0.223, 0.207

O=C[C@H](F)CB(O)O, C3H6BFO3

14
O=C[C@H](F)CB(O)O
O -1.1376 -1.6218 -1.0767
C -1.7328 -0.7540 -0.4805
C -1.1153 0.0809 0.6177
F -2.1223 0.9246 1.0734
C 0.0790 0.8968 0.1648
B 1.4382 0.1103 -0.0847
O 2.5814 0.8031 0.1773
O 1.5340 -1.1643 -0.5328
H -2.7834 -0.5179 -0.7097
H -0.8538 -0.5805 1.4472
H 0.2632 1.6475 0.9333
H -0.1877 1.4482 -0.7416
H 3.3599 0.2820 -0.0323
H 0.6772 -1.5548 -0.7554

Rotational constants (GHz): 2.991, 1.413, 0.999